# Conformers, calculated (gas phase, atoms numbered as in the SMILES, hydrogens last, machine-learned potential, ±0.1 kcal/mol)

## S[C@H]1CCC[C@H]2CCCC[C@H]2CC1

conformer: shape | ΔE (kcal/mol)
- 1: H14-S1-C2-C3 -64°; C5 on C6 equatorial; C12 on C11 axial | 0.00
- 2: H14-S1-C2-C3 63°; C5 on C6 equatorial; C12 on C11 axial | 0.33
- 3: H14-S1-C2-C3 -177° | 3.88
- 4: H14-S1-C2-C3 -63° | 4.07
- 5: H14-S1-C2-C3 62° | 4.13

## S[C@H]1CCC[C@H]2CCCC[C@@H]2CC1

- 1: H14-S1-C2-C3 57°; C5 on C6 equatorial; C12 on C11 equatorial | 0.00
- 2: H14-S1-C2-C3 173°; C5 on C6 equatorial; C12 on C11 equatorial | 0.03
- 3: H14-S1-C2-C3 171°; C5 on C6 equatorial; C12 on C11 equatorial | 1.44
- 4: H14-S1-C2-C3 47°; C5 on C6 equatorial; C12 on C11 equatorial | 1.46
- 5: H14-S1-C2-C3 -66°; C5 on C6 equatorial; C12 on C11 equatorial | 1.75

## S[C@H]1CCC[C@@H]2CCCC[C@H]2CC1

- 1: H14-S1-C2-C3 -62°; C5 on C6 equatorial; C12 on C11 equatorial | 0.00
- 2: H14-S1-C2-C3 55°; C5 on C6 equatorial; C12 on C11 equatorial | 0.24
- 3: H14-S1-C2-C3 59°; C5 on C6 equatorial; C12 on C11 equatorial | 1.05
- 4: H14-S1-C2-C3 -70°; C5 on C6 equatorial; C12 on C11 equatorial | 1.28